## Calculated bond lengths and angles of CSc1cccc(OCC#N)c1 (isolated molecules, atoms numbered as in the SMILES, hydrogens last)

bond: length (Å)
- C1-S2: 1.794
- S2-C3: 1.756
- C3:C4: 1.403
- C4:C5: 1.380
- C5:C6: 1.398
- C6:C7: 1.386
- C7-O8: 1.374
- O8-C9: 1.403
- C9-C10: 1.475
- C10#N11: 1.156
- C7:C12: 1.395
- C12:C3: 1.387
- C1-H13: 1.087
- C1-H14: 1.088
- C1-H15: 1.087
- C4-H16: 1.081
- C5-H17: 1.080
- C6-H18: 1.079
- C9-H19: 1.087
- C9-H20: 1.092
- C12-H21: 1.079

angle: value (degrees)
- C1-S2-C3: 102.6
- S2-C3-C4: 116.5
- S2-C3-C12: 123.9
- C4-C3-C12: 119.6
- C3-C4-C5: 119.7
- C4-C5-C6: 121.4
- C5-C6-C7: 118.2
- C6-C7-O8: 124.5
- C6-C7-C12: 121.3
- O8-C7-C12: 114.2
- C7-O8-C9: 117.4
- O8-C9-C10: 112.9
- C9-C10-N11: 178.9
- C7-C12-C3: 119.8